Electron affinities of radicals (computed, gas phase, 298.15 K, ±2 kJ/mol)

radical	anion	electron affinity (kJ/mol)
[O]Cc1ccc(-c2ccccc2)nn1	[O-]Cc1ccc(-c2ccccc2)nn1	239
[O]Cc1ccc(C(F)(F)F)nn1	[O-]Cc1ccc(C(F)(F)F)nn1	266
[O]c1ccc([N+](=O)[O-])nn1	O=[N+]([O-])c1ccc([O-])nn1	393